## Electron affinities of radicals, computed (isolated molecules, 298.15 K, from a machine-learned potential, ±2 kJ/mol)

radical: anion, electron affinity (kJ/mol)
- [NH]CC1CCN(c2ccccc2)C1: [NH-]CC1CCN(c2ccccc2)C1, 108
- CC(C)(C)C[C](O)S(C)(=O)=O: CC(C)(C)C[C-](O)S(C)(=O)=O, 152
- [CH2]C(=O)OCC=CC(=O)Cc1ccccc1: [CH2-]C(=O)OCC=CC(=O)Cc1ccccc1, 210
- CC(=O)OCC=CC(=O)[CH]c1ccccc1: CC(=O)OCC=CC(=O)[CH-]c1ccccc1, 237
- [CH2]S(=O)(=O)C(O)CC(C)(C)C: [CH2-]S(=O)(=O)C(O)CC(C)(C)C, 243
- [NH]S(=O)(=O)c1c[nH]nc1[N+](=O)[O-]: [NH-]S(=O)(=O)c1c[nH]nc1[N+](=O)[O-], 365
- N#Cc1ccc(C([O])=O)nc1: N#Cc1ccc(C(=O)[O-])nc1, 390
- NS(=O)(=O)C1=C[N]N=C1[N+](=O)[O-]: NS(=O)(=O)c1c[n-]nc1[N+](=O)[O-], 473